Computed proton affinities (isolated molecules, 298.15 K, ±0.02 eV):

CC(=O)NC=CCO:

ion formed: atom, proton affinity (eV)
CC(=[OH+])NC=CCO: O, 9.344

C=CCC=COCC(=C)B(O)O:

C=CCC=C[OH+]CC(=C)B(O)O: O, 8.759

COC(=O)CC=COP(=O)(OC)OC:

COC(=O)CC=COP(=[OH+])(OC)OC: O, 9.649

OCC1CN(Cc2ccccc2)CCO1:

OCC1C[NH+](Cc2ccccc2)CCO1: N, 10.169
OCC1CN(Cc2ccccc2)CC[OH+]1: O, 8.881

C=C(C)C1CCC(c2ccco2)C1=O:

C=C(C)C1CCC(c2ccco2)C1=[OH+]: O, 8.957

COCC(=O)CC1CC1:

COCC(=[OH+])CC1CC1: O, 8.972
C[OH+]CC(=O)CC1CC1: O, 8.774

NCCOCN:

NCOCC[NH3+]: N, 9.992
NCCOC[NH3+]: N, 9.981
NCC[OH+]CN: O, 9.279

B(CC1CO1)C1CO1:

B(CC1C[OH+]1)C1CO1: O, 8.410

CC(C)(C)c1cccnc1Cl:

CC(C)(C)c1ccc[nH+]c1Cl: N, 9.620

C[N+](C)([O-])CCCC#N:

C[N+](C)([O-])CCCC#[NH+]: N, 8.697

CC(CC#N)ON=O:

CC(CC#[NH+])ON=O: N, 8.197